## Proton affinities (calculated, gas phase, 298.15 K, ±1.8 kJ/mol)

### CC(C)COC[N+](=O)[O-]

| ion formed | atom | proton affinity (kJ/mol) |
| --- | --- | --- |
| CC(C)C[OH+]C[N+](=O)[O-] | O | 764.3 |

### NCOP(=O)(O)O

| ion formed | atom | proton affinity (kJ/mol) |
| --- | --- | --- |
| [NH3+]COP(=O)(O)O | N | 900.0 |
| NCOP(O)(O)=[OH+] | O | 885.9 |

### COCC(=S)OC

| ion formed | atom | proton affinity (kJ/mol) |
| --- | --- | --- |
| COCC(=[SH+])OC | S | 871.7 |
| COC(=S)C[OH+]C | O | 848.9 |
| COCC(=S)[OH+]C | O | 780.2 |

### COCC1CO1

| ion formed | atom | proton affinity (kJ/mol) |
| --- | --- | --- |
| COCC1C[OH+]1 | O | 833.2 |
| C[OH+]CC1CO1 | O | 817.9 |

### CCOCC#N

| ion formed | atom | proton affinity (kJ/mol) |
| --- | --- | --- |
| CCOCC#[NH+] | N | 777.0 |
| CC[OH+]CC#N | O | 747.8 |

### CS(=O)c1ccc[nH]1

| ion formed | atom | proton affinity (kJ/mol) |
| --- | --- | --- |
| CS(=[OH+])c1ccc[nH]1 | O | 903.3 |